Conformers, computed (gas phase, atoms numbered as in the SMILES, hydrogens last, ±0.004 eV)

**CS(=O)(=O)[C@H]1C[C@@H](CNc2ccccn2)CN1**

conformer: shape | energy above the lowest (eV)
1: C1-S2-C5-C6 180°; C6-C7-C8-N9 61°; C7-C8-N9-C10 94°; C8-N9-C10-C11 -168°; hydrogen bond N9-H···O4 2.20 Å | 0.000
2: C1-S2-C5-C6 82°; C6-C7-C8-N9 -62°; C7-C8-N9-C10 -84°; C8-N9-C10-C11 -167° | 0.082
3: C1-S2-C5-C6 81°; C6-C7-C8-N9 178°; C7-C8-N9-C10 -90°; C8-N9-C10-C11 -20° | 0.115
4: C1-S2-C5-C6 -175°; C6-C7-C8-N9 -63°; C7-C8-N9-C10 -65°; C8-N9-C10-C11 -22° | 0.116
5: C1-S2-C5-C6 -175°; C6-C7-C8-N9 -179°; C7-C8-N9-C10 -176°; C8-N9-C10-C11 -166° | 0.152

**CS(=O)(=O)[C@H]1C[C@H](CO)C[C@H]2NSC[C@@H]2C1**

1: C1-S2-C5-C6 45°; C6-C7-C8-O9 64°; C7-C8-O9-H26 179° | 0.000
2: C1-S2-C5-C6 58°; C6-C7-C8-O9 59°; C7-C8-O9-H26 63° | 0.158
3: C1-S2-C5-C6 72°; C6-C7-C8-O9 -59°; C7-C8-O9-H26 -75° | 0.159
4: C1-S2-C5-C6 69°; C6-C7-C8-O9 -60°; C7-C8-O9-H26 -176° | 0.161
5: C1-S2-C5-C6 65°; C6-C7-C8-O9 170°; C7-C8-O9-H26 180° | 0.204